**Geometry and vibrations (calculated, isolated molecules, Å, at the energy minimum)**

**CCNC[C@@H]1C[C@@]1([C@H](C)CCCc1nnno1)[C@@H](C)OCC, C16H30N4O2**

52
C16H30N4O2
H -0.40 -1.89 -1.88
N 1.35 -4.01 -2.15
O -0.85 -1.46 1.46
H -1.12 -3.28 0.54
C -1.32 2.48 0.68
H -3.11 -2.67 1.94
N 1.89 -4.56 -1.01
H 1.62 -1.99 2.14
N -1.10 3.75 1.35
H -0.68 6.39 1.40
H 1.73 -0.32 -1.80
H 1.19 0.23 -3.38
H 2.44 -0.89 1.04
H -2.93 -0.27 -1.87
C 0.30 -1.07 0.71
H -1.43 2.68 -0.38
H 1.09 6.33 1.35
C 1.80 -1.84 -3.32
H 0.48 -1.84 -0.05
O 2.90 -2.70 -1.35
C -1.01 -2.86 1.55
H 1.44 -0.25 2.36
H 1.03 3.86 1.19
C -2.34 -0.31 -0.96
C -0.90 0.10 -1.25
N 2.78 -3.85 -0.51
C -2.24 -3.15 2.38
C 1.52 -1.03 1.62
H -2.11 -2.76 3.39
H -2.80 0.34 -0.22
C 1.14 -0.60 -2.67
H 1.93 1.21 0.49
H 0.22 5.68 2.73
H -0.12 -3.33 1.99
H 0.98 2.00 -0.84
H 2.76 -1.58 -3.75
H -2.38 -1.33 -0.57
C 0.19 5.79 1.65
H -2.28 2.09 1.03
H -0.07 1.23 1.96
H -0.92 1.09 -1.72
C 0.97 1.36 0.03
C 0.12 4.44 0.97
H 1.17 -2.25 -4.11
C -0.25 1.43 0.91
H 0.09 4.57 -0.12
C 2.00 -2.89 -2.30
C -0.31 -0.87 -2.27
C -0.04 0.23 0.01
H -2.41 -4.22 2.43
H -0.93 -0.85 -3.17
H -1.10 3.61 2.36

Frequencies (harmonic, cm-1): 11, 19, 26, 39, 42, 57, 65, 76, 84, 90, 114, 132, 152, 159, 192, 196, 218, 226, 239, 249, 255, 267, 272, 277, 304, 326, 336, 362, 384, 404, 436, 447, 478, 516, 529, 552, 628, 659, 684, 698, 713, 745, 751, 812, 820, 822, 848, 857, 866, 882, 904, 924, 930, 957, 964, 971, 977, 1008, 1020, 1035, 1046, 1054, 1064, 1068, 1071, 1085, 1088, 1112, 1122, 1129, 1140, 1144, 1150, 1155, 1165, 1176, 1181, 1188, 1211, 1230, 1272, 1281, 1292, 1309, 1311, 1325, 1335, 1344, 1359, 1365, 1369, 1382, 1387, 1390, 1401, 1406, 1412, 1417, 1419, 1420, 1433, 1441, 1446, 1479, 1485, 1490, 1492, 1495, 1498, 1502, 1503, 1505, 1506, 1508, 1509, 1511, 1515, 1528, 1533, 1593, 2978, 2981, 2996, 3019, 3020, 3028, 3036, 3039, 3041, 3045, 3046, 3048, 3053, 3064, 3071, 3085, 3104, 3108, 3114, 3124, 3127, 3128, 3129, 3129, 3130, 3132, 3134, 3139, 3220, 3509
Zero-point energy: 288.1 kcal/mol
Entropy at 298.15 K (vibrations below 60 cm^-1 counted as 60): 700.5 J/(mol K)
Rotational constants (GHz): 0.403, 0.161, 0.141

**CCNC[C@@H]1C[C@@H]2[C@@H](C[C@H]1N)[C@H](OC)C[C@@H](S)[C@]2(O)S, C14H28N2O2S2**

48
C14H28N2O2S2
C -0.07 0.76 -1.13
H 0.50 -2.73 4.71
H 1.00 -0.09 3.55
H 2.36 0.05 1.11
H -2.43 1.58 -2.22
N 0.56 -1.00 3.57
H 0.13 4.73 -2.91
H 1.67 2.25 1.81
H -0.87 3.69 -3.94
O -0.20 2.91 -2.12
H -3.77 -1.54 -1.12
H -1.30 -2.65 -3.01
C 0.37 -0.75 1.12
H 0.46 -0.99 -2.22
C 1.30 0.98 -0.51
N 1.09 1.43 1.96
H 0.13 1.75 1.90
C 0.75 -1.65 2.28
H -0.83 1.09 -0.42
H 1.49 -0.12 5.96
S -1.13 -0.94 -4.65
C 1.07 -1.80 4.67
H 1.55 2.05 -0.50
C -1.61 -1.12 -1.89
H -1.89 1.72 -3.89
H 1.28 -1.64 6.82
C 0.92 -1.05 5.98
H 2.12 -2.08 4.53
H -3.00 -0.46 -3.38
H -0.13 -0.79 6.15
C -0.32 1.53 -2.41
S -2.83 -0.76 -0.57
C -1.71 1.21 -2.95
H -0.62 -0.33 1.35
C -0.01 3.71 -3.26
H 0.11 -0.49 -4.40
H -0.42 -2.40 -0.01
H 2.05 0.49 -1.13
H 0.46 1.27 -3.14
H 1.79 -1.99 2.14
C -0.21 -0.75 -1.38
C 0.26 -1.57 -0.17
H 1.24 -2.00 -0.38
C -1.95 -0.29 -3.15
C 1.35 0.42 0.93
H 0.88 3.40 -3.81
H 0.12 -2.54 2.26
O -1.72 -2.50 -2.15

Frequencies (harmonic, cm-1): 29, 44, 51, 56, 73, 86, 110, 118, 129, 162, 170, 179, 186, 207, 220, 234, 239, 251, 262, 270, 288, 301, 306, 336, 347, 364, 383, 401, 418, 433, 455, 479, 498, 507, 530, 561, 596, 648, 661, 670, 686, 802, 818, 845, 861, 874, 885, 897, 907, 916, 942, 956, 980, 1001, 1015, 1033, 1052, 1058, 1078, 1082, 1102, 1116, 1127, 1132, 1145, 1151, 1158, 1166, 1179, 1182, 1187, 1193, 1210, 1214, 1224, 1239, 1245, 1272, 1277, 1285, 1298, 1306, 1312, 1320, 1334, 1345, 1354, 1362, 1373, 1381, 1384, 1389, 1390, 1407, 1407, 1419, 1423, 1431, 1480, 1489, 1492, 1495, 1502, 1503, 1507, 1515, 1518, 1528, 1531, 1654, 2709, 2709, 2898, 2929, 2947, 2990, 3001, 3001, 3016, 3018, 3025, 3031, 3036, 3039, 3039, 3052, 3063, 3068, 3089, 3098, 3108, 3110, 3126, 3139, 3481, 3492, 3570, 3696
Zero-point energy: 263.2 kcal/mol
Entropy at 298.15 K (vibrations below 60 cm^-1 counted as 60): 653.5 J/(mol K)
Rotational constants (GHz): 0.455, 0.163, 0.136

**CCNC[C@@H]1C[C@@H]2[C@H](C[C@@H]1N)[C@@H](OC)C[C@@H](S)[C@]2(O)S, C14H28N2O2S2**

48
C14H28N2O2S2
C -0.04 0.63 1.45
O -2.69 -0.05 -2.37
H 2.80 0.87 1.44
C 2.29 0.53 3.38
C -1.52 -0.61 -1.78
C 0.98 1.76 1.69
H -0.17 -1.33 0.57
H -3.62 -1.76 -3.13
H 1.15 2.32 0.77
C -0.57 0.54 -1.49
C -0.86 -1.62 -2.72
C -1.36 1.14 0.86
H 0.55 2.47 2.39
C 1.74 1.29 4.57
C -1.18 1.61 -0.58
H 1.46 -0.83 0.98
H 1.84 0.70 5.48
H 1.72 -0.41 3.27
H 3.32 0.24 3.58
H 0.25 -2.74 -1.24
H -0.67 -1.12 -3.67
C 0.52 -0.48 0.56
H 1.45 0.85 -0.85
S 3.00 -1.63 -1.10
C 0.74 0.01 -0.88
H -0.34 1.00 -2.45
N 2.29 1.35 2.18
H -2.10 1.93 2.59
H 2.28 2.23 4.70
H 1.99 -0.97 -3.64
S 1.11 -3.28 -3.41
H -3.98 -1.37 -1.43
H -2.05 0.28 0.85
H -4.64 -0.37 -2.74
H -2.75 2.58 1.26
H -0.27 0.19 2.42
H 2.49 -2.45 -0.17
C -3.78 -0.94 -2.42
H -2.15 1.91 -0.99
C 1.41 -1.01 -1.81
N -1.89 2.24 1.66
O 1.78 -0.31 -2.96
H 0.68 1.52 4.45
H -1.82 -1.12 -0.85
H 2.23 -3.63 -2.76
H -0.55 2.49 -0.59
H -1.53 -2.46 -2.91
C 0.45 -2.16 -2.14

Frequencies (harmonic, cm-1): 32, 44, 51, 66, 75, 93, 120, 134, 159, 176, 181, 205, 211, 222, 236, 242, 250, 264, 283, 286, 288, 299, 311, 346, 365, 370, 384, 423, 443, 448, 469, 490, 508, 528, 548, 578, 582, 618, 676, 722, 742, 800, 816, 827, 836, 848, 868, 868, 882, 889, 928, 941, 963, 976, 1010, 1020, 1029, 1042, 1060, 1071, 1081, 1092, 1104, 1121, 1126, 1136, 1152, 1153, 1163, 1182, 1186, 1197, 1200, 1206, 1224, 1242, 1252, 1258, 1288, 1305, 1313, 1320, 1327, 1334, 1343, 1347, 1354, 1360, 1368, 1391, 1395, 1400, 1401, 1407, 1415, 1417, 1430, 1441, 1480, 1493, 1494, 1499, 1502, 1503, 1505, 1511, 1514, 1520, 1525, 1654, 2690, 2694, 2937, 2943, 2981, 2998, 3003, 3032, 3041, 3046, 3046, 3049, 3061, 3063, 3068, 3073, 3076, 3094, 3099, 3102, 3113, 3122, 3127, 3138, 3489, 3528, 3576, 3703
Zero-point energy: 264.0 kcal/mol
Entropy at 298.15 K (vibrations below 60 cm^-1 counted as 60): 639.5 J/(mol K)
Rotational constants (GHz): 0.364, 0.216, 0.150

**CCNC[C@@H]1COCC[C@@H]1[C@@H](O)c1cccc2c(NO)cccc12, C19H26N2O3**

50
C19H26N2O3
N -0.09 -1.42 -1.40
C 0.07 0.46 3.00
H 6.07 0.64 3.03
H -4.37 -0.76 0.22
H -3.13 2.33 -1.87
C -2.31 0.78 -0.62
H 1.46 1.65 -1.52
C -2.34 -0.76 -0.53
H 2.29 -2.99 0.43
H 0.15 -1.77 0.64
H 0.37 -1.71 -2.25
O -1.12 2.82 -0.61
O -4.40 -0.78 -1.84
H -1.98 -1.07 0.45
C 2.10 0.69 1.71
H -0.27 3.24 -0.42
C 0.41 -2.24 -0.31
H -2.50 0.95 -2.77
C -0.69 0.77 1.86
C -3.05 1.24 -1.87
H -0.38 1.08 -1.46
N 4.24 0.28 2.77
H -5.05 1.03 -1.10
H -0.43 0.27 3.94
H 2.40 -1.42 -0.38
H -1.87 -2.56 -1.59
C 1.33 1.03 0.56
C 4.15 0.98 0.43
H 2.01 0.20 3.82
C 1.91 -2.39 -0.40
H -3.90 -2.27 -0.59
C 2.02 1.38 -0.64
H -1.77 -1.11 -2.58
H -1.77 0.80 1.94
H -4.94 0.87 -2.86
C -0.09 1.04 0.65
C -0.92 1.40 -0.57
C -4.44 0.64 -1.92
C 3.52 0.64 1.60
H 3.90 1.63 -1.60
H 2.19 -2.90 -1.33
C 3.39 1.36 -0.68
C -1.53 -1.51 -1.60
C 1.44 0.41 2.93
C -3.81 -1.19 -0.62
H -0.07 -3.24 -0.31
O 5.60 -0.01 2.49
H 5.23 0.93 0.37
H -2.87 1.16 0.24
H 3.86 -0.58 3.16

Frequencies (harmonic, cm-1): 30, 44, 52, 77, 83, 104, 120, 126, 129, 146, 157, 179, 191, 196, 231, 242, 251, 264, 272, 289, 298, 315, 338, 356, 360, 390, 424, 458, 471, 475, 489, 515, 536, 548, 571, 574, 592, 632, 691, 698, 722, 742, 768, 795, 796, 817, 822, 839, 849, 865, 874, 894, 904, 924, 926, 934, 944, 966, 984, 988, 1021, 1028, 1038, 1052, 1055, 1072, 1090, 1095, 1098, 1133, 1144, 1156, 1167, 1169, 1183, 1192, 1199, 1200, 1226, 1227, 1254, 1266, 1279, 1292, 1297, 1302, 1304, 1322, 1324, 1343, 1351, 1370, 1376, 1385, 1386, 1387, 1402, 1406, 1414, 1420, 1429, 1436, 1449, 1465, 1486, 1491, 1496, 1500, 1503, 1505, 1506, 1510, 1515, 1530, 1558, 1635, 1643, 1672, 2935, 2940, 2972, 2974, 3004, 3032, 3043, 3045, 3056, 3085, 3092, 3095, 3105, 3106, 3110, 3129, 3182, 3187, 3196, 3206, 3215, 3235, 3508, 3515, 3826, 3828
Zero-point energy: 271.1 kcal/mol
Entropy at 298.15 K (vibrations below 60 cm^-1 counted as 60): 645.1 J/(mol K)
Rotational constants (GHz): 0.504, 0.142, 0.137

**CCNC[C@@H]1COCC[C@H]1[C@H](O)c1cccc2c(NO)cccc12, C19H26N2O3**

50
C19H26N2O3
H 2.84 2.22 -0.50
C -2.25 0.84 2.97
C 1.29 3.72 1.16
H -0.27 0.60 3.30
H -3.26 -3.24 -1.81
H 1.85 1.51 -1.76
C -2.32 -2.78 -1.56
C 2.48 -1.19 -1.47
C -2.19 -1.94 -0.44
O 2.90 0.17 0.92
C 1.54 0.00 0.52
N -1.28 -3.87 -3.49
C -1.01 -1.32 -0.14
H -0.02 1.28 -0.15
H 3.25 -2.26 -3.18
H -0.50 2.96 2.97
C -0.46 2.25 2.13
C 1.81 2.11 -0.85
H -0.89 -3.41 -4.31
H 3.43 -0.72 -1.24
H 3.23 -0.70 1.19
C -1.23 -3.00 -2.37
H -3.06 -1.77 0.18
H 1.95 4.13 -1.63
H -3.63 -0.61 3.78
O -2.62 -4.18 -3.86
C 0.93 2.28 1.50
C 2.38 -2.06 -2.57
H -1.18 2.60 1.39
H 1.12 -3.35 -3.70
C 0.03 -2.40 -2.07
C 1.40 -0.93 -0.66
H 0.97 -0.40 1.36
H -0.95 -0.66 0.72
H -2.39 -1.30 2.72
N -0.86 0.91 2.53
H -2.48 1.59 3.73
C 1.18 -2.66 -2.87
H -2.87 1.08 2.10
H 0.38 3.36 -1.89
H 0.95 4.40 1.93
C 1.00 1.41 0.23
H 1.66 1.91 2.23
O 0.64 4.11 -0.04
H -1.98 -0.79 4.36
H 2.37 3.84 1.06
C 0.14 -1.54 -0.95
C -2.58 -0.55 3.48
C 1.20 3.47 -1.18
H -2.65 -5.13 -3.78

Frequencies (harmonic, cm-1): 24, 38, 43, 54, 75, 83, 86, 106, 125, 160, 170, 172, 190, 195, 208, 214, 251, 260, 276, 280, 297, 312, 327, 339, 358, 373, 418, 469, 473, 475, 490, 501, 534, 548, 571, 595, 622, 654, 665, 710, 754, 762, 792, 805, 809, 813, 818, 846, 849, 857, 870, 911, 913, 924, 932, 937, 953, 979, 985, 992, 1010, 1014, 1044, 1051, 1068, 1085, 1094, 1097, 1112, 1131, 1138, 1153, 1162, 1167, 1175, 1191, 1202, 1208, 1222, 1235, 1254, 1256, 1270, 1273, 1293, 1300, 1305, 1321, 1328, 1337, 1350, 1366, 1374, 1384, 1385, 1397, 1402, 1405, 1410, 1419, 1424, 1433, 1450, 1455, 1483, 1496, 1501, 1504, 1506, 1507, 1515, 1518, 1529, 1530, 1558, 1634, 1641, 1672, 2945, 2956, 3005, 3008, 3028, 3035, 3038, 3051, 3054, 3056, 3060, 3076, 3089, 3108, 3108, 3125, 3170, 3182, 3184, 3197, 3206, 3232, 3485, 3508, 3828, 3836
Zero-point energy: 271.0 kcal/mol
Entropy at 298.15 K (vibrations below 60 cm^-1 counted as 60): 657.1 J/(mol K)
Rotational constants (GHz): 0.328, 0.158, 0.126

**CCNCc1cnc(N(/C=N/c2cc[nH]n2)B(O)OC(F)F)o1, C11H15BF2N6O3**

38
C11H15BF2N6O3
C 0.10 1.21 2.34
F -0.82 3.18 -2.26
H -1.63 -6.89 -2.77
H 1.52 0.07 3.56
C -0.98 -6.41 -0.81
O -0.10 1.24 -1.54
N -0.78 -2.90 -1.43
O -0.82 -0.64 -2.79
H 0.92 4.65 -0.40
N 0.88 -0.79 1.68
C -0.69 -5.18 -0.28
C -0.17 2.06 -2.62
C 1.57 4.82 0.46
H 2.60 4.87 0.10
O -0.46 0.90 1.12
H -0.95 -1.61 -2.67
H 1.31 5.78 0.91
F 1.08 2.42 -2.97
N 0.04 3.66 1.95
H -0.28 -2.70 0.59
H -1.28 2.60 3.16
C 0.91 0.18 2.68
C 0.07 -0.29 0.80
C -0.92 -4.28 -1.35
H -0.66 1.61 -3.48
H 2.06 3.87 2.33
H -0.95 -7.40 -0.38
N -0.33 -0.87 -0.40
H -0.58 3.57 1.16
H 0.36 2.71 3.78
H -0.35 -4.97 0.72
H 1.73 2.75 1.01
N -1.32 -4.92 -2.45
C 1.41 3.70 1.47
C -0.22 2.56 2.88
B -0.44 -0.09 -1.64
C -0.46 -2.25 -0.38
N -1.36 -6.21 -2.09

Frequencies (harmonic, cm-1): 6, 14, 18, 30, 41, 55, 61, 71, 74, 84, 92, 130, 148, 191, 206, 222, 257, 260, 278, 297, 318, 364, 376, 398, 449, 488, 509, 510, 526, 530, 593, 619, 643, 662, 669, 717, 724, 752, 754, 759, 799, 830, 844, 862, 865, 877, 885, 934, 943, 978, 994, 997, 1004, 1052, 1059, 1078, 1122, 1123, 1132, 1142, 1152, 1153, 1167, 1176, 1207, 1220, 1244, 1261, 1286, 1300, 1319, 1329, 1365, 1373, 1394, 1399, 1405, 1417, 1424, 1426, 1432, 1476, 1480, 1494, 1500, 1506, 1516, 1518, 1527, 1578, 1630, 1649, 1708, 2973, 3040, 3048, 3050, 3097, 3116, 3130, 3142, 3156, 3262, 3275, 3279, 3398, 3510, 3691
Zero-point energy: 182.4 kcal/mol
Entropy at 298.15 K (vibrations below 60 cm^-1 counted as 60): 661.5 J/(mol K)
Rotational constants (GHz): 0.439, 0.131, 0.106